Reaction enthalpies from bond strengths (calculated, isolated molecules, 298.15 K, bond dissociation enthalpies in kcal/mol, ±0.4 kcal/mol)

CCC=NCC + [H][H] -> CC + CCC=N; broken C-N in CCC=NCC 74.9, H-H in [H][H] 104.1; formed C-H in CC 101.0, N-H in CCC=N 89.2; ΔH 179.0 - 190.2 = -11.2 kcal/mol